Vibrations, calculated (isolated molecules, harmonic)

CCCC[C@@H](Cl)CN, C6H14ClN:

Harmonic vibrations (cm^-1): 58, 69, 96, 134, 154, 218, 244, 262, 289, 317, 389, 460, 537, 638, 739, 794, 870, 891, 914, 953, 1019, 1053, 1065, 1086, 1115, 1143, 1159, 1181, 1239, 1269, 1299, 1320, 1335, 1341, 1382, 1400, 1403, 1416, 1420, 1476, 1488, 1495, 1505, 1508, 1518, 1669, 3015, 3018, 3027, 3035, 3039, 3056, 3059, 3070, 3086, 3094, 3109, 3116, 3502, 3587
Zero-point energy: 5.402 eV
Entropy at 298.15 K (vibrations below 60 cm^-1 counted as 60): 422.4 J/(mol K)
Rotational constants (GHz): 3.491, 0.667, 0.587

CO[C@@H](CO)Cc1ccc([N+](=O)[O-])cc1, C10H13NO4:

Harmonic vibrations (cm^-1): 29, 36, 50, 60, 69, 106, 160, 181, 196, 248, 284, 313, 360, 366, 394, 419, 430, 451, 517, 529, 641, 657, 666, 710, 762, 824, 828, 855, 873, 882, 915, 970, 986, 1003, 1036, 1043, 1080, 1120, 1124, 1134, 1162, 1181, 1198, 1199, 1211, 1236, 1261, 1315, 1333, 1346, 1367, 1386, 1386, 1402, 1435, 1450, 1483, 1492, 1505, 1507, 1519, 1535, 1584, 1650, 1654, 2981, 3007, 3042, 3062, 3072, 3119, 3120, 3143, 3179, 3189, 3234, 3234, 3823
Zero-point energy: 6.156 eV
Entropy at 298.15 K (vibrations below 60 cm^-1 counted as 60): 511.6 J/(mol K)
Rotational constants (GHz): 1.511, 0.259, 0.233

OB(O)CO/C=C\c1ccccc1, C9H11BO3:

Harmonic vibrations (cm^-1): 6, 32, 49, 69, 127, 181, 216, 274, 320, 397, 411, 413, 434, 502, 537, 572, 585, 626, 633, 707, 743, 753, 778, 795, 816, 860, 904, 933, 937, 991, 1003, 1006, 1017, 1028, 1045, 1052, 1105, 1129, 1173, 1205, 1224, 1252, 1282, 1320, 1340, 1364, 1411, 1439, 1464, 1476, 1485, 1532, 1622, 1650, 1701, 3035, 3099, 3150, 3173, 3183, 3186, 3194, 3207, 3233, 3826, 3856
Zero-point energy: 5.212 eV
Entropy at 298.15 K (vibrations below 60 cm^-1 counted as 60): 462.6 J/(mol K)
Rotational constants (GHz): 1.872, 0.357, 0.340